**Calculated bond lengths and angles (isolated molecules, atoms numbered as in the SMILES, hydrogens last)**

CO/C(CC(F)F)=N/CC(N)=O:

{"bond": "C1-O2", "length_angstrom": 1.426}
{"bond": "O2-C3", "length_angstrom": 1.348}
{"bond": "C3-C4", "length_angstrom": 1.502}
{"bond": "C4-C5", "length_angstrom": 1.509}
{"bond": "C5-F6", "length_angstrom": 1.360}
{"bond": "C5-F7", "length_angstrom": 1.356}
{"bond": "C3=N8", "length_angstrom": 1.264}
{"bond": "N8-C9", "length_angstrom": 1.452}
{"bond": "C9-C10", "length_angstrom": 1.520}
{"bond": "C10-N11", "length_angstrom": 1.349}
{"bond": "C10=O12", "length_angstrom": 1.216}
{"bond": "C1-H13", "length_angstrom": 1.084}
{"bond": "C1-H14", "length_angstrom": 1.088}
{"bond": "C1-H15", "length_angstrom": 1.088}
{"bond": "C4-H16", "length_angstrom": 1.089}
{"bond": "C4-H17", "length_angstrom": 1.087}
{"bond": "C5-H18", "length_angstrom": 1.088}
{"bond": "C9-H19", "length_angstrom": 1.092}
{"bond": "C9-H20", "length_angstrom": 1.091}
{"bond": "N11-H21", "length_angstrom": 1.002}
{"bond": "N11-H22", "length_angstrom": 1.003}

{"angle": "C1-O2-C3", "value_degrees": 115.8}
{"angle": "O2-C3-C4", "value_degrees": 109.7}
{"angle": "O2-C3-N8", "value_degrees": 121.3}
{"angle": "C4-C3-N8", "value_degrees": 129.0}
{"angle": "C3-C4-C5", "value_degrees": 110.8}
{"angle": "C4-C5-F6", "value_degrees": 109.6}
{"angle": "C4-C5-F7", "value_degrees": 109.4}
{"angle": "F6-C5-F7", "value_degrees": 107.1}
{"angle": "C3-N8-C9", "value_degrees": 119.5}
{"angle": "N8-C9-C10", "value_degrees": 112.6}
{"angle": "C9-C10-N11", "value_degrees": 115.3}
{"angle": "C9-C10-O12", "value_degrees": 120.4}
{"angle": "N11-C10-O12", "value_degrees": 124.3}

CO/C(CC(F)F)=N\CC(N)=O:

{"bond": "C1-O2", "length_angstrom": 1.425}
{"bond": "O2-C3", "length_angstrom": 1.354}
{"bond": "C3-C4", "length_angstrom": 1.502}
{"bond": "C4-C5", "length_angstrom": 1.507}
{"bond": "C5-F6", "length_angstrom": 1.362}
{"bond": "C5-F7", "length_angstrom": 1.356}
{"bond": "C3=N8", "length_angstrom": 1.265}
{"bond": "N8-C9", "length_angstrom": 1.451}
{"bond": "C9-C10", "length_angstrom": 1.518}
{"bond": "C10-N11", "length_angstrom": 1.350}
{"bond": "C10=O12", "length_angstrom": 1.217}
{"bond": "C1-H13", "length_angstrom": 1.088}
{"bond": "C1-H14", "length_angstrom": 1.084}
{"bond": "C1-H15", "length_angstrom": 1.089}
{"bond": "C4-H16", "length_angstrom": 1.090}
{"bond": "C4-H17", "length_angstrom": 1.091}
{"bond": "C5-H18", "length_angstrom": 1.086}
{"bond": "C9-H19", "length_angstrom": 1.091}
{"bond": "C9-H20", "length_angstrom": 1.091}
{"bond": "N11-H21", "length_angstrom": 1.002}
{"bond": "N11-H22", "length_angstrom": 1.003}

{"angle": "C1-O2-C3", "value_degrees": 119.6}
{"angle": "O2-C3-C4", "value_degrees": 118.4}
{"angle": "O2-C3-N8", "value_degrees": 120.9}
{"angle": "C4-C3-N8", "value_degrees": 120.6}
{"angle": "C3-C4-C5", "value_degrees": 112.3}
{"angle": "C4-C5-F6", "value_degrees": 108.5}
{"angle": "C4-C5-F7", "value_degrees": 110.4}
{"angle": "F6-C5-F7", "value_degrees": 106.8}
{"angle": "C3-N8-C9", "value_degrees": 118.2}
{"angle": "N8-C9-C10", "value_degrees": 112.5}
{"angle": "C9-C10-N11", "value_degrees": 115.4}
{"angle": "C9-C10-O12", "value_degrees": 120.5}
{"angle": "N11-C10-O12", "value_degrees": 124.1}

C=C[C@]12CNCC[C@H]1SCCN[C@H]2CC(C)C:

{"bond": "C1=C2", "length_angstrom": 1.333}
{"bond": "C2-C3", "length_angstrom": 1.514}
{"bond": "C3-C4", "length_angstrom": 1.540}
{"bond": "C4-N5", "length_angstrom": 1.458}
{"bond": "N5-C6", "length_angstrom": 1.458}
{"bond": "C6-C7", "length_angstrom": 1.525}
{"bond": "C7-C8", "length_angstrom": 1.532}
{"bond": "C8-S9", "length_angstrom": 1.825}
{"bond": "S9-C10", "length_angstrom": 1.801}
{"bond": "C10-C11", "length_angstrom": 1.534}
{"bond": "C11-N12", "length_angstrom": 1.447}
{"bond": "N12-C13", "length_angstrom": 1.465}
{"bond": "C13-C14", "length_angstrom": 1.533}
{"bond": "C14-C15", "length_angstrom": 1.528}
{"bond": "C15-C16", "length_angstrom": 1.524}
{"bond": "C15-C17", "length_angstrom": 1.525}
{"bond": "C8-C3", "length_angstrom": 1.556}
{"bond": "C13-C3", "length_angstrom": 1.569}
{"bond": "C1-H18", "length_angstrom": 1.081}
{"bond": "C1-H19", "length_angstrom": 1.082}
{"bond": "C2-H20", "length_angstrom": 1.088}
{"bond": "C4-H21", "length_angstrom": 1.092}
{"bond": "C4-H22", "length_angstrom": 1.089}
{"bond": "N5-H23", "length_angstrom": 1.012}
{"bond": "C6-H24", "length_angstrom": 1.093}
{"bond": "C6-H25", "length_angstrom": 1.090}
{"bond": "C7-H26", "length_angstrom": 1.091}
{"bond": "C7-H27", "length_angstrom": 1.093}
{"bond": "C8-H28", "length_angstrom": 1.095}
{"bond": "C10-H29", "length_angstrom": 1.091}
{"bond": "C10-H30", "length_angstrom": 1.090}
{"bond": "C11-H31", "length_angstrom": 1.094}
{"bond": "C11-H32", "length_angstrom": 1.090}
{"bond": "N12-H33", "length_angstrom": 1.009}
{"bond": "C13-H34", "length_angstrom": 1.096}
{"bond": "C14-H35", "length_angstrom": 1.091}
{"bond": "C14-H36", "length_angstrom": 1.093}
{"bond": "C15-H37", "length_angstrom": 1.092}
{"bond": "C16-H38", "length_angstrom": 1.090}
{"bond": "C16-H39", "length_angstrom": 1.090}
{"bond": "C16-H40", "length_angstrom": 1.092}
{"bond": "C17-H41", "length_angstrom": 1.090}
{"bond": "C17-H42", "length_angstrom": 1.093}
{"bond": "C17-H43", "length_angstrom": 1.090}

{"angle": "C1-C2-C3", "value_degrees": 128.1}
{"angle": "C2-C3-C4", "value_degrees": 112.1}
{"angle": "C2-C3-C8", "value_degrees": 104.7}
{"angle": "C2-C3-C13", "value_degrees": 106.9}
{"angle": "C4-C3-C8", "value_degrees": 109.2}
{"angle": "C4-C3-C13", "value_degrees": 111.2}
{"angle": "C8-C3-C13", "value_degrees": 112.5}
{"angle": "C3-C4-N5", "value_degrees": 115.7}
{"angle": "C4-N5-C6", "value_degrees": 111.8}
{"angle": "N5-C6-C7", "value_degrees": 112.8}
{"angle": "C6-C7-C8", "value_degrees": 111.0}
{"angle": "C7-C8-S9", "value_degrees": 106.4}
{"angle": "C7-C8-C3", "value_degrees": 110.4}
{"angle": "S9-C8-C3", "value_degrees": 117.8}